# Loss of water by substituent (calculated, gas phase, 298.15 K, machine-learned potential, ±0.5 kcal/mol)

| substituent | molecule | product | reaction enthalpy (kcal/mol) |
| --- | --- | --- | --- |
| H | CC(=O)CC(O)S | CC(=O)C=CS + O | 7.3 |
| 4-pyridyl | O=C(Cc1ccncc1)CC(O)S | O=C(C=CS)Cc1ccncc1 + O | 6.7 |
| bromo | O=C(CBr)CC(O)S | O=C(C=CS)CBr + O | 6.7 |
| methoxy | COCC(=O)CC(O)S | COCC(=O)C=CS + O | 7.2 |
| methoxymethyl | COCCC(=O)CC(O)S | COCCC(=O)C=CS + O | 8.1 |
| hydroxy | O=C(CO)CC(O)S | O=C(C=CS)CO + O | 8.0 |